**Cactus cut from table salt, Na18Cl18, heated, 1.5 ps at each temperature, computed**

temperature (K)  bonds left from before heating  pieces  outcome
300              97%                             1       bends but holds
700              94%                             1       bends but holds
1100             75%                             1       rearranges
1600             55%                             1       loses its order and draws into a ball
2200             34%                             1       loses its order

Relaxed (Å):
Na -1.84 -3.75 9.28
Na -3.88 -1.53 6.91
Cl -4.25 -2.83 9.26
Na -1.48 1.21 7.21
Cl -3.92 0.95 7.98
Na -3.32 -0.51 10.07
Cl -3.27 -1.83 4.34
Na -1.08 -2.81 3.29
Cl -1.22 -1.61 7.75
Na 0.54 -1.21 9.69
Cl 0.16 -3.54 10.93
Na 0.40 -1.81 12.99
Na -2.17 0.25 3.21
Cl -0.30 1.02 4.88
Na 0.94 -0.92 6.39
Cl 0.85 1.36 8.51
Na 0.76 1.65 11.13
Cl -1.18 -0.04 11.65
Cl 1.27 -2.78 4.47
Na 3.58 -2.78 5.72
Cl 2.74 -2.31 8.27
Na 2.83 -3.22 11.25
Cl 2.44 -3.09 13.91
Cl -0.44 -0.88 1.62
Na 1.49 -0.29 3.33
Cl 3.43 0.03 5.47
Na 3.29 0.36 8.42
Cl 2.59 -0.24 11.26
Na 4.86 -2.14 13.98
Cl 6.13 -2.80 6.21
Na 5.57 -2.50 8.76
Cl 5.44 -2.85 11.34
Na 5.99 -0.21 6.17
Cl 5.87 0.23 8.77
Na 5.42 -0.10 11.45
Cl 5.79 0.21 13.93

* * *

**Giraffe cut from different solids and heated, 1.5 ps at each temperature**

cut from           atoms       300 K                         700 K                         1100 K                        1600 K                        2200 K
magnesium oxide    Mg27O27     bends but holds               bends but holds               bends but holds               bends but holds               rearranges
germanium          Ge65H84     holds its shape               holds its shape               holds its shape               holds its shape               loses a piece
gold               Au70        loses its shape without heat  loses its shape without heat  loses its shape without heat  loses its shape without heat  loses its shape without heat
gallium nitride    Ga17N17     bends but holds               bends but holds               loses a piece                 loses a piece                 loses a piece
lithium fluoride   Li30F30     loses its shape without heat  loses its shape without heat  loses its shape without heat  loses its shape without heat  loses its shape without heat
calcium oxide      Ca30O30     loses its shape without heat  loses its shape without heat  loses its shape without heat  loses its shape without heat  loses its shape without heat
potassium bromide  K32Br32     bends but holds               bends but holds               bends but holds               loses its order               loses its order
silver             Ag60        loses its shape without heat  loses its shape without heat  loses its shape without heat  loses its shape without heat  loses its shape without heat
table salt         Na32Cl32    loses its shape without heat  loses its shape without heat  loses its shape without heat  loses its shape without heat  loses its shape without heat
copper             Cu66        loses its shape without heat  loses its shape without heat  loses its shape without heat  loses its shape without heat  loses its shape without heat
silver chloride    Ag27Cl27    loses its shape without heat  loses its shape without heat  loses its shape without heat  loses its shape without heat  loses its shape without heat
diamond            C60H82      holds its shape               holds its shape               holds its shape               holds its shape               holds its shape
silicon carbide    C23H58Si24  holds its shape               holds its shape               holds its shape               holds its shape               holds its shape
silicon            H92Si73     holds its shape               holds its shape               holds its shape               bends but holds               holds its shape

* * *

**Stick-man cut from silicon carbide, C25H64Si25, heated, 1.5 ps at each temperature**

| temperature (K) | bonds left from before heating | pieces | outcome |
| --- | --- | --- | --- |
| 300 | 100% | 1 | holds its shape |
| 700 | 100% | 1 | holds its shape |
| 1100 | 100% | 1 | holds its shape |
| 1600 | 100% | 1 | holds its shape |
| 2200 | 100% | 1 | bends but holds |